# Calculated electron affinities of radicals (isolated molecules, 298.15 K, from a machine-learned potential, ±0.02 eV)

radical: anion, electron affinity (eV)
[CH2]C(=O)NCC=CC=C: C=CC=CCNC([CH2-])=O, 1.680
C=CC=CC[N]C(C)=O: C=CC=CC[N-]C(C)=O, 2.856